## Conformers (calculated, gas phase, atoms numbered as in the SMILES, hydrogens last, ±0.004 eV)

### CC(=O)N[C@H]1CCCN[C@@H](/C=N/OC(F)F)C1

conformer: shape | relative energy (eV)
1: C1-C2-N4-C5 178°; C2-N4-C5-C6 163°; N9-C10-C11-N12 -7°; C11-N12-O13-C14 172°; N12-O13-C14-F15 -81° | 0.000
2: C1-C2-N4-C5 -180°; C2-N4-C5-C6 166°; N9-C10-C11-N12 110°; C11-N12-O13-C14 171°; N12-O13-C14-F15 -82° | 0.019
3: C1-C2-N4-C5 179°; C2-N4-C5-C6 159°; N9-C10-C11-N12 -113°; C11-N12-O13-C14 -170°; N12-O13-C14-F15 -161° | 0.027
4: C1-C2-N4-C5 180°; C2-N4-C5-C6 160°; N9-C10-C11-N12 -8°; C11-N12-O13-C14 172°; N12-O13-C14-F15 162° | 0.040
5: C1-C2-N4-C5 -178°; C2-N4-C5-C6 160°; N9-C10-C11-N12 -129°; C11-N12-O13-C14 171°; N12-O13-C14-F15 -83° | 0.053

### CC(=O)N[C@H]1CCCO[C@@H](OCc2ccccc2)C[C@H]1CCO

1: C1-C2-N4-C5 -177°; C2-N4-C5-C6 114°; O9-C10-O11-C12 -60°; C10-O11-C12-C13 89°; O11-C12-C13-C14 -116° | 0.000
2: C1-C2-N4-C5 -180°; C2-N4-C5-C6 114°; O9-C10-O11-C12 -64°; C10-O11-C12-C13 -171°; O11-C12-C13-C14 -143°; hydrogen bond N4-H···O9 2.17 Å | 0.010
3: C1-C2-N4-C5 180°; C2-N4-C5-C6 120°; O9-C10-O11-C12 -162°; C10-O11-C12-C13 168°; O11-C12-C13-C14 170°; hydrogen bond N4-H···O9 2.18 Å | 0.086
4: C1-C2-N4-C5 176°; C2-N4-C5-C6 148°; O9-C10-O11-C12 -63°; C10-O11-C12-C13 179°; O11-C12-C13-C14 -123°; hydrogen bond N4-H···O23 2.01 Å | 0.087
5: C1-C2-N4-C5 -178°; C2-N4-C5-C6 173°; O9-C10-O11-C12 -65°; C10-O11-C12-C13 179°; O11-C12-C13-C14 10°; hydrogen bond O23-H···O3 2.09 Å | 0.128

### CC(=O)N[C@H]1CCCO[C@H]1C#N

1: C1-C2-N4-C5 174°; C2-N4-C5-C6 164°; N4 on C5 equatorial; C11 on C10 axial | 0.000
2: C1-C2-N4-C5 176°; C2-N4-C5-C6 162°; N4 on C5 equatorial; C11 on C10 axial | 0.006
3: C1-C2-N4-C5 -6°; C2-N4-C5-C6 146°; N4 on C5 equatorial; C11 on C10 axial | 0.186
4: C1-C2-N4-C5 172°; C2-N4-C5-C6 174° | 0.278